Conformers (computed, gas phase, atoms numbered as in the SMILES, hydrogens last, from a machine-learned potential, ±0.1 kcal/mol)

C=C[C@H](OC/C=C/N)c1ccc(Cl)cc1

conformer	shape	relative energy (kcal/mol)
1	C1-C2-C3-O4 2°; C2-C3-O4-C5 176°; C3-O4-C5-C6 -60°; O4-C5-C6-C7 116°; C6-C7-N8-H24 -19°	0.00
2	C1-C2-C3-O4 -124°; C2-C3-O4-C5 68°; C3-O4-C5-C6 66°; O4-C5-C6-C7 -117°; C6-C7-N8-H24 19°	0.48
3	C1-C2-C3-O4 -2°; C2-C3-O4-C5 149°; C3-O4-C5-C6 59°; O4-C5-C6-C7 -117°; C6-C7-N8-H24 149°	1.44
4	C1-C2-C3-O4 -122°; C2-C3-O4-C5 71°; C3-O4-C5-C6 -178°; O4-C5-C6-C7 -115°; C6-C7-N8-H24 -150°	1.51
5	C1-C2-C3-O4 -126°; C2-C3-O4-C5 167°; C3-O4-C5-C6 178°; O4-C5-C6-C7 -116°; C6-C7-N8-H24 -20°	1.55

C=C[C@H](OC/C=C\N)c1ccc(Cl)cc1

conformer	shape	relative energy (kcal/mol)
1	C1-C2-C3-O4 4°; C2-C3-O4-C5 174°; C3-O4-C5-C6 -61°; O4-C5-C6-C7 -44°; C6-C7-N8-H24 22°; hydrogen bond N8-H···O4 2.15 Å	0.00
2	C1-C2-C3-O4 -120°; C2-C3-O4-C5 69°; C3-O4-C5-C6 63°; O4-C5-C6-C7 45°; C6-C7-N8-H24 -159°; hydrogen bond N8-H···O4 2.15 Å	0.26
3	C1-C2-C3-O4 131°; C2-C3-O4-C5 164°; C3-O4-C5-C6 -69°; O4-C5-C6-C7 104°; C6-C7-N8-H24 150°	0.89
4	C1-C2-C3-O4 -1°; C2-C3-O4-C5 162°; C3-O4-C5-C6 173°; O4-C5-C6-C7 -70°; C6-C7-N8-H24 28°	1.52
5	C1-C2-C3-O4 -8°; C2-C3-O4-C5 165°; C3-O4-C5-C6 174°; O4-C5-C6-C7 -4°; C6-C7-N8-H24 -18°; hydrogen bond N8-H···O4 2.06 Å	2.48

O=C(/C=C\CCl)OCc1ccc(F)cc1

conformer	shape	relative energy (kcal/mol)
1	O1-C2-C3-C4 12°; C3-C4-C5-Cl6 132°; O1-C2-O7-C8 -2°; C2-O7-C8-C9 -83°; O7-C8-C9-C10 -81°	0.00
2	O1-C2-C3-C4 -9°; C3-C4-C5-Cl6 -132°; O1-C2-O7-C8 -1°; C2-O7-C8-C9 -85°; O7-C8-C9-C10 -83°	0.00
3	O1-C2-C3-C4 -11°; C3-C4-C5-Cl6 -133°; O1-C2-O7-C8 -1°; C2-O7-C8-C9 -87°; O7-C8-C9-C10 -85°	0.02
4	O1-C2-C3-C4 5°; C3-C4-C5-Cl6 141°; O1-C2-O7-C8 -2°; C2-O7-C8-C9 -86°; O7-C8-C9-C10 -82°	0.02
5	O1-C2-C3-C4 -10°; C3-C4-C5-Cl6 -136°; O1-C2-O7-C8 0°; C2-O7-C8-C9 179°; O7-C8-C9-C10 -87°	0.72

O=C(N[C@H]1CCSN1)N[C@H]1C[C@@H]2CCC[C@@H]21

conformer	shape	relative energy (kcal/mol)
1	O1-C2-N3-C4 9°; C2-N3-C4-C5 -69°; O1-C2-N9-C10 166°; C2-N9-C10-C11 81°; hydrogen bond N8-H···O1 2.23 Å	0.00
2	O1-C2-N3-C4 -11°; C2-N3-C4-C5 80°; O1-C2-N9-C10 -11°; C2-N9-C10-C11 -178°	0.82
3	O1-C2-N3-C4 -13°; C2-N3-C4-C5 79°; O1-C2-N9-C10 -10°; C2-N9-C10-C11 78°	2.08
4	O1-C2-N3-C4 153°; C2-N3-C4-C5 -57°; O1-C2-N9-C10 9°; C2-N9-C10-C11 83°	2.36
5	O1-C2-N3-C4 -14°; C2-N3-C4-C5 79°; O1-C2-N9-C10 -11°; C2-N9-C10-C11 -174°	2.38

Nc1cnncc1NCc1nnc2ccc(NO)cc2c1Cl

conformer	shape	relative energy (kcal/mol)
1	H23-N1-C2-C3 135°; C6-C7-N8-C9 -61°; C7-N8-C9-C10 -70°; N8-C9-C10-N11 -19°; C15-C16-N17-O18 163°; hydrogen bond N1-H···N11 2.19 Å	0.00
2	H23-N1-C2-C3 -143°; C6-C7-N8-C9 -12°; C7-N8-C9-C10 -68°; N8-C9-C10-N11 -48°; C15-C16-N17-O18 -163°	0.42
3	H23-N1-C2-C3 -14°; C6-C7-N8-C9 -12°; C7-N8-C9-C10 -68°; N8-C9-C10-N11 -47°; C15-C16-N17-O18 163°	0.54
4	H23-N1-C2-C3 9°; C6-C7-N8-C9 -61°; C7-N8-C9-C10 -69°; N8-C9-C10-N11 -21°; C15-C16-N17-O18 32°; hydrogen bond N1-H···N11 2.20 Å	0.97
5	H23-N1-C2-C3 14°; C6-C7-N8-C9 12°; C7-N8-C9-C10 167°; N8-C9-C10-N11 -13°; C15-C16-N17-O18 35°	1.02

C/N=C(/CC(C)=O)c1ccco1

conformer	shape	relative energy (kcal/mol)
1	N2-C3-C4-C5 -109°; C3-C4-C5-C6 51°; N2-C3-C8-C9 178°	0.00
2	N2-C3-C4-C5 -98°; C3-C4-C5-C6 75°; N2-C3-C8-C9 167°	0.05
3	N2-C3-C4-C5 104°; C3-C4-C5-C6 -67°; N2-C3-C8-C9 -172°	0.06
4	N2-C3-C4-C5 106°; C3-C4-C5-C6 -64°; N2-C3-C8-C9 -175°	0.07